Computed heats of reaction (gas phase, 298.15 K, ±0.7 kcal/mol):

reaction	type	reaction enthalpy (kcal/mol)
CS(=O)(=O)COC(=O)C(N)CN + methane (C) = ethylamine (CCN) + CS(=O)(=O)COC(=O)CN	exchange of groups with methane	6.6